## Computed conformers (isolated molecules, atoms numbered as in the SMILES, hydrogens last, ±0.1 kcal/mol)

### COC(=O)[C@H]1Cc2cccc(C)c2[C@@H]1[Si](C)(C)C

conformer,shape,relative energy (kcal/mol)
1,C1-O2-C3-O4 -1°; O2-C3-C5-C6 179°; C13-C14-Si15-C16 56°,0.00
2,C1-O2-C3-O4 0°; O2-C3-C5-C6 56°; C13-C14-Si15-C16 176°,0.01
3,C1-O2-C3-O4 -1°; O2-C3-C5-C6 -178°; C13-C14-Si15-C16 -17°,0.76

### COC(=O)[C@H]1CCC[C@]1(C)C(C)=O

conformer,shape,relative energy (kcal/mol)
1,C1-O2-C3-O4 -2°; O2-C3-C5-C6 175°; C8-C9-C11-C12 -71°,0.00
2,C1-O2-C3-O4 -2°; O2-C3-C5-C6 147°; C8-C9-C11-C12 52°,0.03
3,C1-O2-C3-O4 -1°; O2-C3-C5-C6 166°; C8-C9-C11-C12 87°,0.13
4,C1-O2-C3-O4 -1°; O2-C3-C5-C6 36°; C8-C9-C11-C12 123°,0.34
5,C1-O2-C3-O4 -1°; O2-C3-C5-C6 167°; C8-C9-C11-C12 83°,0.80

### COC(=O)[C@H]1CCC[C@@]1(C)C(C)=O

conformer,shape,relative energy (kcal/mol)
1,C1-O2-C3-O4 1°; O2-C3-C5-C6 32°; C8-C9-C11-C12 -89°,0.00
2,C1-O2-C3-O4 -4°; O2-C3-C5-C6 -162°; C8-C9-C11-C12 -84°,0.33
3,C1-O2-C3-O4 4°; O2-C3-C5-C6 17°; C8-C9-C11-C12 -82°,0.42
4,C1-O2-C3-O4 0°; O2-C3-C5-C6 154°; C8-C9-C11-C12 -161°,1.44
5,C1-O2-C3-O4 4°; O2-C3-C5-C6 -34°; C8-C9-C11-C12 -172°,1.74

### C1CC[C@H]2[C@H](C1)CCN[C@H]1CC[C@H]21

conformer,shape,relative energy (kcal/mol)
1,C13 on C4 equatorial; C7 on C5 equatorial,0.00
2,C13 on C4 equatorial; C7 on C5 equatorial,1.25
3,C13 on C4 equatorial; C7 on C5 equatorial,3.91
4,differs in other angles,7.58

### C1CC[C@H]2[C@H](C1)CCN[C@H]1CC[C@@H]21

conformer,shape,relative energy (kcal/mol)
1,C13 on C4 equatorial; C7 on C5 equatorial,0.00
2,C13 on C4 equatorial; C7 on C5 equatorial,1.90
3,C13 on C4 equatorial; C7 on C5 equatorial,5.96
4,differs in other angles,6.68

### C1CC[C@H]2[C@H](C1)CCN[C@@H]1CC[C@H]21

conformer,shape,relative energy (kcal/mol)
1,C13 on C4 equatorial; C7 on C5 equatorial,0.00
2,C13 on C4 equatorial; C7 on C5 equatorial,1.82
3,differs in other angles,3.09
4,differs in other angles,5.45